**Computed reaction enthalpies from bond strengths (isolated molecules, 298.15 K, bond dissociation enthalpies in kcal/mol, machine-learned potential, ±0.5 kcal/mol)**

CNS(=O)(=O)c1cccc(N(C)C)c1 + Br → CN(C)c1cccc(S(=O)(=O)NCBr)c1 + [H][H]; broken C-H in CNS(=O)(=O)c1cccc(N(C)C)c1 95.8, Br-H in Br 87.2; formed C-Br in CN(C)c1cccc(S(=O)(=O)NCBr)c1 66.5, H-H in [H][H] 104.1; ΔH 183.0 - 170.6 = 12.4 kcal/mol

COC(=O)CC=CCC(C)=O + [H][H] → CC=O + CC=CCC(=O)OC; broken C-C in COC(=O)CC=CCC(C)=O 69.1, H-H in [H][H] 104.1; formed C-H in CC=O 89.1, C-H in CC=CCC(=O)OC 87.5; ΔH 173.2 - 176.6 = -3.4 kcal/mol

SCCc1cccc(Cl)c1 + S → Sc1cccc(Cl)c1 + CCS; broken C-C in SCCc1cccc(Cl)c1 102.8, S-H in S 90.9; formed C-S in Sc1cccc(Cl)c1 87.6, C-H in CCS 100.6; ΔH 193.7 - 188.2 = 5.5 kcal/mol